Reaction enthalpies from bond strengths (calculated, isolated molecules, 298.15 K, bond dissociation enthalpies in kcal/mol, from a machine-learned potential, ±0.5 kcal/mol)

C#CC=CC(=O)CCC + C (methane) -> CCCC (butane) + C#CC=CC=O; broken C-C in C#CC=CC(=O)CCC 84.3, C-H in C (methane) 104.7; formed C-C in CCCC (butane) 89.4, C-H in C#CC=CC=O 90.6; ΔH 189.0 - 180.0 = 9.0 kcal/mol